**Enthalpies of isomers of C11H16N4O2S (calculated, isolated molecules, 298.15 K, ±0.3 kcal/mol)**

isomer: relative enthalpy (kcal/mol)
COC(=O)[C@@H]1CCC[C@H](CNc2cncnn2)S1: 0.1
COC(=O)[C@@H]1CCC[C@@H](CNc2cncnn2)S1: 0.0